Distorted molecules, computed positions (nm), displacements from the relaxed shape (nm), forces (kJ/mol/nm, ±9) and work on the way back, half of force times distance (kJ/mol). Atoms in the order of the SMILES, hydrogens last

CC(=O)COCCC#N

18
positions, displacements, forces, work
C -0.1739 -0.1173 -0.1446 0.0000 0.0000 0.0000 25 -12 -13 0.0
C -0.0858 -0.0005 -0.1104 0.0000 0.0000 0.0000 -8 -91 84 0.0
O -0.1285 0.1105 -0.0888 0.0000 0.0000 0.0000 28 -9 -10 0.0
C 0.0631 -0.0319 -0.1038 0.0000 0.0000 0.0000 351 -1653 1283 0.0
O 0.1424 0.0755 -0.0610 0.0000 0.0000 0.0000 -42 -195 9 0.0
C 0.1684 0.0802 0.0772 0.0000 0.0000 0.0000 -9 51 20 0.0
C 0.0467 0.1137 0.1643 0.0000 0.0000 0.0000 -5 2 3 0.0
C -0.0401 -0.0019 0.1861 0.0000 0.0000 0.0000 -6 -9 0 0.0
N -0.1046 -0.0968 0.2005 0.0000 0.0000 0.0000 1 5 6 0.0
H -0.1869 -0.1767 -0.0539 0.0000 0.0000 0.0000 1 8 -5 0.0
H -0.2708 -0.0820 -0.1782 0.0000 0.0000 0.0000 -11 7 -7 0.0
H -0.1281 -0.1811 -0.2202 0.0000 0.0000 0.0000 -10 9 13 0.0
H 0.0793 -0.1300 -0.0355 0.0015 -0.0089 0.0062 -344 1971 -1397 13.4
H 0.0949 -0.0575 -0.2051 0.0000 0.0000 0.0000 26 -73 38 0.0
H 0.2417 0.1595 0.0896 0.0000 0.0000 0.0000 0 6 -5 0.0
H 0.2130 -0.0140 0.1109 0.0000 0.0000 0.0000 -6 -10 -20 0.0
H -0.0110 0.1932 0.1174 0.0000 0.0000 0.0000 5 -8 2 0.0
H 0.0816 0.1480 0.2618 0.0000 0.0000 0.0000 5 3 1 0.0

Sum of the work: 13.4 kJ/mol. Energy above the relaxed shape: 15.0 kJ/mol

C=C/C=C\C=C\SC

18
positions, displacements, forces, work
C -0.2461 -0.2779 0.1886 0.0057 0.0091 0.0189 1036 2304 -5172 35.4
C -0.1476 -0.1900 0.1167 0.0168 0.0064 -0.0071 -11506 -3946 -3838 95.7
C -0.1823 -0.1272 -0.0157 0.0003 -0.0022 -0.0146 2218 901 3861 28.8
C -0.0966 -0.0164 -0.0547 0.0019 0.0162 -0.0021 -5777 -7397 4219 69.8
C 0.0128 0.0006 0.0059 -0.0126 -0.0119 -0.0004 9690 6123 1826 97.8
C 0.1118 0.1135 -0.0520 0.0092 0.0077 0.0002 -16938 -6892 -6268 105.1
S 0.2354 0.1524 0.0033 -0.0171 -0.0108 -0.0120 14934 5790 5965 194.7
C 0.3043 0.2922 -0.1170 0.0039 0.0105 -0.0055 1486 -2524 -117 10.0
H -0.2273 -0.3572 0.2572 0.0083 -0.0187 -0.0060 455 177 807 2.2
H -0.3356 -0.2934 0.1216 0.0059 0.0177 0.0074 606 -11 1122 -5.8
H -0.0761 -0.1797 0.1725 -0.0002 -0.0045 -0.0098 8172 1665 4729 27.7
H -0.2819 -0.1497 -0.0466 -0.0096 -0.0007 0.0102 -281 109 -733 2.4
H -0.1175 0.0118 -0.1400 0.0077 -0.0012 0.0073 -1573 3620 -7837 36.8
H 0.0478 -0.0269 0.1049 -0.0094 0.0031 0.0042 -499 -532 -285 -0.9
H 0.0736 0.1550 -0.1488 0.0004 0.0049 -0.0020 224 -402 841 1.8
H 0.3300 0.2178 -0.2142 0.0154 -0.0145 -0.0069 -358 2538 2406 29.5
H 0.2199 0.3595 -0.1367 -0.0066 -0.0014 -0.0164 476 -135 38 1.8
H 0.3996 0.3442 -0.0623 0.0047 0.0195 0.0173 -2369 -1392 -1560 32.6

Sum of the work: 765.5 kJ/mol. Energy above the relaxed shape: 724.9 kJ/mol

C=CO[C@H](/C=C\CN)[C@@H]1CO1

24
positions, displacements, forces, work
C -0.0167 -0.2762 -0.0539 0.0000 0.0000 0.0000 -20 -45 2 0.0
C 0.0987 -0.2345 -0.1059 0.0000 0.0000 0.0000 67 14 -29 0.0
O 0.1516 -0.1095 -0.1019 0.0000 0.0000 0.0000 -78 -226 -56 0.0
C 0.0730 -0.0102 -0.0362 0.0000 0.0000 0.0000 883 1068 -880 0.0
C -0.0389 0.0345 -0.1261 0.0000 0.0000 0.0000 -27 -121 -4 0.0
C -0.1614 0.0767 -0.0943 0.0000 0.0000 0.0000 -70 22 -3 0.0
C -0.2298 0.0898 0.0384 0.0000 0.0000 0.0000 3 0 -10 0.0
N -0.1460 0.0589 0.1536 0.0000 0.0000 0.0000 -21 -10 43 0.0
C 0.1741 0.1084 -0.0198 0.0056 0.0053 -0.0105 -3916 -3962 8431 65.7
C 0.2366 0.1136 0.1191 0.0000 0.0000 0.0000 -428 508 -1695 0.0
O 0.1239 0.1973 0.0883 0.0000 0.0000 0.0000 786 -226 -963 0.0
H -0.0424 -0.3804 -0.0651 0.0000 0.0000 0.0000 4 26 6 0.0
H -0.0856 -0.2117 -0.0017 0.0000 0.0000 0.0000 -12 12 3 0.0
H 0.1654 -0.3013 -0.1585 0.0000 0.0000 0.0000 -14 0 7 0.0
H 0.0355 -0.0482 0.0585 0.0000 0.0000 0.0000 251 292 122 0.0
H -0.0115 0.0345 -0.2312 0.0000 0.0000 0.0000 -6 -3 8 0.0
H -0.2244 0.1076 -0.1772 0.0000 0.0000 0.0000 16 6 12 0.0
H -0.3146 0.0207 0.0388 0.0000 0.0000 0.0000 0 3 -1 0.0
H -0.2733 0.1906 0.0421 0.0000 0.0000 0.0000 4 -8 1 0.0
H -0.2011 0.0661 0.2382 0.0000 0.0000 0.0000 17 -3 -33 0.0
H -0.0710 0.1269 0.1607 0.0000 0.0000 0.0000 17 -2 -17 0.0
H 0.2144 0.1476 -0.0970 0.0000 0.0000 0.0000 2569 2728 -4887 0.0
H 0.3310 0.1660 0.1259 0.0000 0.0000 0.0000 -2 108 212 0.0
H 0.2176 0.0382 0.1945 0.0000 0.0000 0.0000 -21 -184 -271 0.0

Sum of the work: 65.7 kJ/mol. Energy above the relaxed shape: 60.9 kJ/mol

C/N=C/CSC

15
positions, displacements, forces, work
C 0.2112 0.1097 -0.0283 -0.0050 -0.0020 -0.0026 2946 39 -1425 5.6
N 0.1175 0.0051 -0.0600 0.0020 -0.0069 -0.0035 -40 817 749 4.2
C 0.0710 -0.0552 0.0431 0.0017 0.0000 0.0024 336 663 -2616 2.9
C -0.0322 -0.1507 0.0165 0.0059 0.0061 -0.0039 -2050 -2557 1756 17.3
S -0.1983 -0.0943 0.0971 -0.0042 0.0050 0.0051 1785 -314 -1387 8.1
C -0.2245 0.0352 -0.0246 0.0026 -0.0031 -0.0053 -1829 2732 2307 12.7
H 0.3123 0.0915 -0.0852 0.0055 0.0025 -0.0036 -1731 113 876 6.2
H 0.2392 0.1172 0.0761 -0.0009 0.0000 -0.0050 -147 -55 422 1.0
H 0.1838 0.2095 -0.0633 0.0029 0.0005 -0.0038 -526 -250 -48 0.7
H 0.1053 -0.0362 0.1405 0.0035 0.0021 -0.0034 265 274 1388 1.6
H -0.0116 -0.2463 0.0679 0.0030 0.0029 -0.0049 -90 330 112 -0.1
H -0.0453 -0.1812 -0.0868 0.0056 -0.0038 -0.0011 -136 687 -151 1.6
H -0.3267 0.0835 0.0145 -0.0076 -0.0015 -0.0003 2015 -816 -1045 6.9
H -0.2397 0.0004 -0.1233 0.0005 -0.0024 -0.0021 -11 -454 -849 -1.4
H -0.1477 0.1190 -0.0203 -0.0014 0.0079 -0.0040 -787 -1210 -87 4.1

Sum of the work: 71.2 kJ/mol. Energy above the relaxed shape: 73.7 kJ/mol

O=C(O)CC(O)=S

11
positions, displacements, forces, work
O -0.1249 -0.0651 -0.1082 0.0154 -0.0078 -0.0074 -4199 -4988 -1768 6.3
C -0.0764 0.0356 -0.0920 -0.0067 -0.0031 -0.0048 7192 4112 4111 40.3
O -0.0765 0.1512 -0.1533 0.0110 -0.0031 0.0005 -6062 -65 -3297 34.1
C 0.0446 0.0522 0.0154 -0.0060 0.0036 0.0117 2414 -7879 -7636 66.1
C 0.0577 -0.0789 0.0881 -0.0140 -0.0007 0.0074 5290 148 -3547 50.2
O -0.0183 -0.0858 0.1870 -0.0026 0.0016 0.0059 -1926 -1879 2854 -9.4
S 0.1881 -0.1901 0.0432 0.0038 0.0000 -0.0044 -2821 1688 1067 7.7
H -0.1772 0.1356 -0.2067 -0.0128 -0.0059 0.0041 3920 1231 1347 26.0
H 0.1415 0.0688 -0.0524 0.0036 -0.0020 0.0047 -2083 -437 1452 -0.1
H 0.0304 0.1291 0.0631 -0.0038 -0.0026 -0.0092 -1471 7407 5390 31.6
H -0.0037 -0.1752 0.2261 -0.0028 -0.0027 0.0017 -253 661 26 0.5

Sum of the work: 253.3 kJ/mol. Energy above the relaxed shape: 262.8 kJ/mol

O=C(/C=C/[C@H](O)C1CCC1)C1CCC1

32
positions, displacements, forces, work
O -0.2747 -0.0251 0.0487 0.0014 -0.0011 -0.0013 -1113 30 -397 0.5
C -0.1683 -0.0128 0.1032 -0.0015 0.0020 0.0007 1760 -1078 -2956 3.4
C -0.0380 -0.0449 0.0278 0.0030 0.0025 -0.0023 376 121 1470 1.0
C -0.0445 -0.0742 -0.1022 -0.0020 0.0029 -0.0021 -105 -1121 -171 1.3
C 0.0797 -0.1144 -0.1835 0.0013 -0.0077 -0.0004 -1642 4018 964 16.7
O 0.1871 -0.1218 -0.0940 -0.0079 0.0062 0.0113 501 -660 -698 8.0
C 0.1013 0.0083 -0.2749 -0.0046 -0.0009 0.0026 798 736 -2081 4.9
C 0.2315 0.0013 -0.3648 -0.0010 -0.0035 0.0010 -770 1397 -721 2.4
C 0.2491 0.1649 -0.3483 0.0013 0.0083 -0.0062 -1423 -3602 1428 20.3
C 0.1558 0.1477 -0.2223 -0.0009 0.0053 -0.0042 1757 -2462 -17 7.3
C -0.1526 0.0229 0.2373 -0.0025 -0.0041 -0.0084 1021 2624 5579 30.1
C -0.2771 0.0481 0.3342 -0.0015 -0.0008 0.0026 744 354 -540 1.4
C -0.1991 -0.0266 0.4470 0.0042 -0.0041 -0.0011 -2432 282 323 5.9
C -0.1038 -0.0825 0.3469 0.0022 0.0018 0.0017 -3435 -1936 -2625 7.8
H 0.0598 -0.0484 0.0886 0.0076 -0.0047 0.0034 -1616 192 -1130 8.5
H -0.1452 -0.0763 -0.1475 -0.0070 0.0006 0.0038 660 144 58 2.2
H 0.0617 -0.1992 -0.2436 0.0040 -0.0035 0.0004 31 -1184 -552 -2.0
H 0.1696 -0.2044 -0.0500 -0.0098 -0.0004 -0.0012 408 -364 601 2.3
H 0.0119 0.0301 -0.3451 -0.0053 0.0041 -0.0064 1131 -633 1241 8.3
H 0.2181 -0.0376 -0.4700 -0.0036 -0.0071 -0.0019 373 224 1180 2.6
H 0.3114 -0.0468 -0.3078 -0.0001 0.0043 0.0080 -95 -71 -352 1.6
H 0.1980 0.2171 -0.4245 -0.0012 0.0030 -0.0038 -45 638 -867 -2.6
H 0.3509 0.1866 -0.3287 0.0026 -0.0087 -0.0020 677 838 -57 2.7
H 0.0839 0.2188 -0.2039 0.0003 -0.0017 -0.0051 -1424 1639 459 2.8
H 0.2172 0.1280 -0.1322 0.0021 0.0041 -0.0041 -353 269 -387 -1.0
H -0.0743 0.1069 0.2564 0.0066 -0.0043 0.0055 -1337 -945 -877 4.8
H -0.3610 -0.0084 0.3033 -0.0029 0.0016 0.0112 -653 -920 -569 3.0
H -0.3210 0.1494 0.3462 -0.0121 -0.0018 -0.0010 887 -366 172 5.1
H -0.2661 -0.0944 0.5074 -0.0047 -0.0034 -0.0019 1038 491 -566 2.7
H -0.1567 0.0464 0.5101 -0.0046 -0.0022 -0.0026 722 600 920 3.5
H -0.0048 -0.0870 0.3671 -0.0041 0.0032 -0.0041 2889 -142 587 7.4
H -0.1424 -0.1829 0.3100 -0.0019 -0.0009 -0.0015 671 883 582 1.5

Sum of the work: 164.2 kJ/mol. Energy above the relaxed shape: 163.3 kJ/mol